Calculated enthalpies of isomers (gas phase, 298.15 K, machine-learned potential, ±0.012 eV)

**C10H17F3N2O5S**

isomer: relative enthalpy (eV)
CS(=O)(=O)[C@@H]1CCC[C@@H](OC(F)(F)F)C[C@]1(NN)C(=O)O: 0.137
CS(=O)(=O)[C@@H]1CCC[C@H](OC(F)(F)F)C[C@@]1(NN)C(=O)O: 0.004
CS(=O)(=O)[C@@H]1CCC[C@H](OC(F)(F)F)C[C@]1(NN)C(=O)O: 0.002
CS(=O)(=O)[C@@H]1CCC[C@@H](OC(F)(F)F)C[C@@]1(NN)C(=O)O: 0.000

**C3H6N6O3S**

N/C(=N/O)c1n[nH]c(S(N)(=O)=O)n1: 0.291
N/C(=N\O)c1n[nH]c(S(N)(=O)=O)n1: 0.000